Calculated positions (Å), relaxed molecules. Atoms in no particular order

21
C11H7ClO2
C 0.505 1.820 -1.557
H 0.588 -1.354 -3.761
H -0.374 -1.461 -1.487
O -1.974 -1.280 0.209
C 1.056 0.730 -3.613
C -0.005 0.617 -1.057
C 0.559 -0.474 -3.135
C -0.956 -0.901 2.286
H 0.681 -1.648 4.940
C -0.513 0.618 0.335
O -0.435 1.585 1.064
H -0.577 -0.520 5.441
H 1.428 2.807 -3.229
C 0.026 -0.529 -1.855
C -0.373 -1.400 4.835
H 0.482 2.695 -0.925
C 1.033 1.884 -2.834
H -0.965 -2.230 5.213
Cl 1.720 0.801 -5.206
C -1.213 -0.629 0.894
C -0.688 -1.131 3.441

Bonds of each atom but hydrogen, with their lengths:
C1: C6 1.399, H16 1.080, C17 1.383
O4: C20 1.213
C5: C7 1.387, C17 1.393, Cl19 1.727
C6: C1 1.399, C10 1.482, C14 1.397
C7: H2 1.080, C5 1.387, C14 1.388
C8: C20 1.441, C21 1.208
C10: C6 1.482, O11 1.214, C20 1.535
O11: C10 1.214
C14: H3 1.079, C6 1.397, C7 1.388
C15: H9 1.088, H12 1.088, H18 1.087, C21 1.454
C17: C1 1.383, C5 1.393, H13 1.079
Cl19: C5 1.727
C20: O4 1.213, C8 1.441, C10 1.535
C21: C8 1.208, C15 1.454

Double bonds: O4=C20, C10=O11
Triple bond: C8#C21
Aromatic bonds: C1:C6, C1:C17, C5:C7, C5:C17, C6:C14, C7:C14

SMILES: CC#CC(=O)C(=O)c1ccc(Cl)cc1

Atoms in the order of the SMILES: C15, C21, C8, C20, O4, C10, O11, C6, C1, C17, C5, Cl19, C7, C14

---

30
C13H15FO
F -3.288 -0.847 3.999
C -1.871 0.581 2.787
C -1.607 -1.398 0.853
C 0.275 1.396 -2.625
H 3.322 0.527 -1.206
H -2.922 -2.569 2.111
H 2.244 -1.902 -1.528
H 1.357 -1.624 1.120
C 1.934 -1.255 0.274
C -0.079 0.049 -0.536
C 2.245 0.627 -1.308
H 0.121 2.373 -3.086
H 1.534 0.782 0.691
H -0.116 0.661 -3.336
C -2.520 -0.634 2.916
H -1.498 -2.173 0.107
C -0.939 -0.186 0.679
C -0.483 1.306 -1.308
H -1.989 1.336 3.551
H -0.259 2.190 -0.704
H -0.573 1.744 1.556
H -1.560 1.302 -1.485
H 2.419 1.479 -3.210
C -1.082 0.794 1.663
H -0.207 -0.808 -1.204
O 1.812 -2.240 -0.740
C 1.411 0.111 -0.167
H 2.977 -1.156 0.592
C -2.403 -1.633 1.970
C 1.744 1.167 -2.422

Bonds of each atom but hydrogen, with their lengths:
F1: C15 1.345
C2: C15 1.383, H19 1.081, C24 1.390
C3: H16 1.081, C17 1.395, C29 1.392
C4: H12 1.091, H14 1.095, C18 1.522, C30 1.501
C9: H8 1.088, O26 1.419, C27 1.528, H28 1.095
C10: C17 1.507, C18 1.529, H25 1.094, C27 1.536
C11: H5 1.086, C27 1.505, C30 1.336
C15: F1 1.345, C2 1.383, C29 1.381
C17: C3 1.395, C10 1.507, C24 1.396
C18: C4 1.522, C10 1.529, H20 1.094, H22 1.091
C24: C2 1.390, C17 1.396, H21 1.083
O26: H7 0.960, C9 1.419
C27: C9 1.528, C10 1.536, C11 1.505, H13 1.096
C29: C3 1.392, H6 1.080, C15 1.381
C30: C4 1.501, C11 1.336, H23 1.083

Double bond: C11=C30
Aromatic bonds: C2:C15, C2:C24, C3:C17, C3:C29, C15:C29, C17:C24

SMILES: OC[C@H]1C=CCC[C@@H]1c1ccc(F)cc1

Atoms in the order of the SMILES: O26, C9, C27, C11, C30, C4, C18, C10, C17, C3, C29, C15, F1, C2, C24